# Acidities (calculated, isolated molecules, 298.15 K, from a machine-learned potential, ±2 kJ/mol)

## [N-]=[N+]=CC(=O)CC1CC1

ion formed	atom	deprotonation enthalpy (kJ/mol)
[N-]=[N+]=CC(=O)[CH-]C1CC1	C	1511

## NCc1scnc1CCc1ccccc1B(O)O

ion formed	atom	deprotonation enthalpy (kJ/mol)
NCc1scnc1CCc1ccccc1B([O-])O	O	1431